**Calculated reaction enthalpies from bond strengths (isolated molecules, 298.15 K, bond dissociation enthalpies in kJ/mol, machine-learned potential, ±2 kJ/mol)**

CN1CCC(C(F)F)C1 + ClCl (chlorine) → FC(F)C1CCN(CCl)C1 + Cl (hydrogen chloride)
Broken: C-H in CN1CCC(C(F)F)C1 391, Cl-Cl in ClCl (chlorine) 242
Formed: C-Cl in FC(F)C1CCN(CCl)C1 342, H-Cl in Cl (hydrogen chloride) 431
ΔH = 633 - 773 = -140 kJ/mol

N#CC1CCN(C=O)CC1 + CCl (chloromethane) → CN1CCC(C#N)CC1 + O=CCl
Broken: N-C in N#CC1CCN(C=O)CC1 396, C-Cl in CCl (chloromethane) 350
Formed: N-C in CN1CCC(C#N)CC1 340, C-Cl in O=CCl 347
ΔH = 746 - 687 = 59 kJ/mol